**Calculated binding of pairs of molecules (gas phase, best geometry found, against the relaxed molecules far apart, machine-learned potential, ±0.1 kcal/mol)**

| pair | energy gained on contact (kcal/mol) |
| --- | --- |
| C=NOC(C)=O with hydrogen bromide (Br) | 6.1 |
| C=C=CO with chlorobenzene (Clc1ccccc1) | 5.2 |
| acetone (CC(C)=O) with uracil (O=c1cc[nH]c(=O)[nH]1) | 10.9 |